Calculated isomers (isolated molecules, 298.15 K, ±0.6 kcal/mol):

**C8H10O2S**

{"isomer": "OC/C=C/OCc1cccs1", "delta_h_relative_to_the_lowest_isomer_listed_kcal_per_mol": 25.8}
{"isomer": "CS/C=C\\[C@@H](O)c1ccco1", "delta_h_relative_to_the_lowest_isomer_listed_kcal_per_mol": 26.8}
{"isomer": "C[S@@](=O)C/C=C/c1ccco1", "delta_h_relative_to_the_lowest_isomer_listed_kcal_per_mol": 34.1}
{"isomer": "C=C(/C=C/C#CC)S(C)(=O)=O", "delta_h_relative_to_the_lowest_isomer_listed_kcal_per_mol": 58.9}
{"isomer": "OCCc1ccc([C@@H]2CO2)s1", "delta_h_relative_to_the_lowest_isomer_listed_kcal_per_mol": 28.7}
{"isomer": "CC#C/C=C\\C=C\\S(C)(=O)=O", "delta_h_relative_to_the_lowest_isomer_listed_kcal_per_mol": 56.9}
{"isomer": "CC#CCOC(=O)/C=C/SC", "delta_h_relative_to_the_lowest_isomer_listed_kcal_per_mol": 39.7}
{"isomer": "C#CC/C=C/C(=C)S(C)(=O)=O", "delta_h_relative_to_the_lowest_isomer_listed_kcal_per_mol": 65.1}
{"isomer": "OCSc1ccccc1CO", "delta_h_relative_to_the_lowest_isomer_listed_kcal_per_mol": 0.0}
{"isomer": "CO/C=C\\OCc1cccs1", "delta_h_relative_to_the_lowest_isomer_listed_kcal_per_mol": 37.6}
{"isomer": "C[S@@](=O)[C@H]1C[C@@H]1c1ccco1", "delta_h_relative_to_the_lowest_isomer_listed_kcal_per_mol": 41.8}

**C14H18Si**

{"isomer": "CC#C/C=C\\c1cccc([Si](C)(C)C)c1", "delta_h_relative_to_the_lowest_isomer_listed_kcal_per_mol": 53.4}
{"isomer": "C#CC/C=C/c1cccc([Si](C)(C)C)c1", "delta_h_relative_to_the_lowest_isomer_listed_kcal_per_mol": 60.2}
{"isomer": "Cc1ccc2c([Si](C)(C)C)cccc2c1", "delta_h_relative_to_the_lowest_isomer_listed_kcal_per_mol": 0.0}

**C9H9BrF3N**

{"isomer": "CC(C)c1cnc(C(F)(F)F)cc1Br", "delta_h_relative_to_the_lowest_isomer_listed_kcal_per_mol": 8.9}
{"isomer": "CN(C)c1ccc(C(F)(F)F)cc1Br", "delta_h_relative_to_the_lowest_isomer_listed_kcal_per_mol": 19.2}
{"isomer": "N[C@@H](Br)Cc1ccc(C(F)(F)F)cc1", "delta_h_relative_to_the_lowest_isomer_listed_kcal_per_mol": 0.0}